# Geometry (calculated, isolated molecules, Å, at the energy minimum)

## CC(=O)N/C(O)=C\C(=O)CC(F)F, C7H9F2NO3

22
CC(=O)N/C(O)=C\C(=O)CC(F)F C7H9F2NO3
F 1.210 -2.272 -2.832
C 0.472 -1.117 0.752
O 0.662 2.645 2.561
H 0.341 -3.313 -0.666
H 0.258 4.092 0.153
H -1.368 -2.949 -0.950
H 1.190 1.093 2.867
H -0.415 1.059 -0.002
C -0.228 -1.220 -0.493
C 0.598 0.070 1.420
H 0.919 -1.990 1.198
C 0.110 2.457 1.481
H -1.264 3.204 -0.006
O -0.762 -0.269 -1.085
H -0.700 -1.796 -3.108
C -0.102 -2.545 -2.596
C -0.348 -2.599 -1.112
F -0.358 -3.761 -3.147
O 1.233 0.151 2.570
C -0.524 3.569 0.702
N 0.054 1.224 0.896
H -0.978 4.268 1.397

Rotational constants (GHz): 1.904, 0.315, 0.288

## O[C@H]1CNC[C@@H]2OCCC[C@@H]12, C8H15NO2

26
O[C@H]1CNC[C@@H]2OCCC[C@@H]12 C8H15NO2
H -2.476 -0.504 -0.266
C -1.541 -0.433 1.888
C 0.271 1.635 -0.840
H 0.247 -2.830 0.376
H 0.800 -1.680 1.608
C 1.937 0.012 -1.767
H 2.413 1.743 -0.610
H -1.594 1.631 1.259
H -0.323 -0.998 -1.133
H 1.299 -0.260 -2.618
O -2.389 0.453 -0.179
C 1.689 1.460 -1.377
H 0.125 2.646 -0.456
C 0.330 -0.788 -0.274
H -0.457 1.485 -1.640
H -0.830 -0.239 2.703
H 0.705 0.795 1.083
O 1.680 -0.877 -0.690
H -2.552 -0.422 2.294
H 2.975 -0.151 -2.050
H 1.860 2.099 -2.245
H -1.553 -2.481 1.838
C -1.405 0.647 0.825
C 0.013 0.609 0.253
N -1.305 -1.714 1.230
C 0.083 -1.837 0.790

Rotational constants (GHz): 1.905, 0.954, 0.727

## C[Si](C)(C)c1cc2nc(CN)ccc2cn1, C12H17N3Si

33
C[Si](C)(C)c1cc2nc(CN)ccc2cn1 C12H17N3Si
C -3.639 0.530 1.979
H 4.247 0.071 -3.396
H -2.109 -2.161 3.089
N -1.545 -1.430 0.160
C -1.717 -1.256 3.554
C -0.992 -0.324 0.768
H 0.258 -2.586 -3.287
C 0.097 0.330 0.233
C 2.270 0.075 -2.608
H 3.161 1.184 -4.182
H -4.097 -0.338 1.504
H -3.736 1.377 1.300
Si -1.850 0.176 2.367
C 0.681 -0.125 -0.969
N 1.761 0.531 -1.489
H -0.679 -1.442 3.833
C 0.678 -1.722 -2.790
N 4.013 1.892 -2.425
H -4.199 0.758 2.887
C 1.755 -1.058 -3.300
H 4.328 1.535 -1.532
H -1.462 -2.731 -1.417
H 0.525 1.198 0.716
H 0.037 1.496 3.298
H 2.227 -1.374 -4.221
H 3.270 2.540 -2.193
C 0.108 -1.255 -1.583
C -1.009 -1.858 -0.956
C -1.010 1.692 3.060
C 3.460 0.803 -3.202
H -1.046 2.526 2.358
H -2.284 -1.067 4.466
H -1.502 2.013 3.979

Rotational constants (GHz): 0.979, 0.241, 0.206

## CC(C)(C)[C@H](O)COc1ccccc1, C12H18O2

32
CC(C)(C)[C@H](O)COc1ccccc1 C12H18O2
C 0.023 0.153 0.002
H -0.617 1.976 -3.569
H 1.133 -1.952 -0.455
O 0.768 -1.703 -1.309
C -0.200 1.665 -2.611
C 0.925 -0.703 4.626
H -0.983 -0.259 0.102
H 0.749 -1.437 -3.771
O 0.857 -0.374 1.028
C -0.205 0.011 5.018
H -2.144 -0.067 -1.783
H -1.876 1.169 4.341
H 1.672 0.068 -3.789
H -1.475 -1.544 -2.488
C -0.997 0.611 4.052
C 0.655 -0.290 -1.302
H 1.553 -1.175 5.368
C 1.255 -0.816 3.286
H 0.787 2.120 -2.513
H -0.461 0.096 6.064
C -1.518 -0.461 -2.584
H -0.842 2.068 -1.828
C -0.114 0.141 -2.558
H 2.129 -1.365 2.966
H 1.656 0.159 -1.353
H 0.158 -0.046 -4.692
H -2.005 -0.217 -3.529
C -0.678 0.507 2.698
C 0.452 -0.211 2.319
C 0.665 -0.353 -3.777
H -1.307 0.986 1.964
H -0.015 1.241 0.077

Rotational constants (GHz): 1.858, 0.292, 0.271

## Nc1cnccc1NC(=O)[C@]12C[C@H](F)CC[C@H]1C2, C13H16FN3O

34
Nc1cnccc1NC(=O)[C@]12C[C@H](F)CC[C@H]1C2 C13H16FN3O
C 1.255 3.412 0.865
C -0.672 1.332 0.120
C 1.363 -4.304 -0.186
H 0.462 1.286 -1.718
H 2.104 3.029 -1.087
N 0.073 -0.872 -0.457
H -2.658 1.717 1.014
H -1.750 3.213 0.467
H -1.401 -5.041 -1.711
C -0.870 -3.041 -1.168
H -0.738 0.933 2.278
F 2.279 1.413 0.088
C -0.524 1.737 1.586
C 0.227 1.988 -0.918
N -1.970 -2.465 -1.794
N 0.426 -5.054 -0.773
H 0.971 -0.413 -0.423
H -0.297 2.823 -1.386
H 1.375 2.015 2.473
H 0.612 4.228 0.528
H 0.264 3.334 2.778
C -0.986 -0.124 -0.026
H 2.233 -4.823 0.192
H -2.421 -1.768 -1.214
H -2.629 -3.154 -2.120
C -0.649 -4.423 -1.232
H 2.189 3.858 1.205
C 1.246 -2.932 -0.044
H 2.025 -2.363 0.447
O -2.069 -0.602 0.273
C 0.609 2.638 2.012
C -1.710 2.183 0.794
C 0.120 -2.279 -0.537
C 1.511 2.519 -0.328

Rotational constants (GHz): 0.903, 0.247, 0.217